Computed enthalpies of homolysis (isolated molecules, 298.15 K, ±2 kJ/mol)

COC(=O)N1CC(N(C)C)CC1=O:

bond,radicals formed,enthalpy of homolysis (kJ/mol)
C-O,[CH3] (methyl radical) + CN(C)C1CC(=O)N(C([O])=O)C1,363
C-O,C[O] (methoxy radical) + CN(C)C1CC(=O)N([C]=O)C1,412
C-N,CO[C]=O + CN(C)C1C[N]C(=O)C1,424
C-N,COC(=O)N1C[CH]CC1=O + C[N]C,329
C-N,C[N]C1CC(=O)N(C(=O)OC)C1 + [CH3] (methyl radical),334
C-H,[CH2]OC(=O)N1CC(N(C)C)CC1=O + [H] (hydrogen atom),418
C-H,COC(=O)N1[CH]C(N(C)C)CC1=O + [H] (hydrogen atom),403
C-H,COC(=O)N1C[C](N(C)C)CC1=O + [H] (hydrogen atom),381
C-H,[CH2]N(C)C1CC(=O)N(C(=O)OC)C1 + [H] (hydrogen atom),391
C-H,COC(=O)N1CC(N(C)C)[CH]C1=O + [H] (hydrogen atom),404

COC(=O)N1CC(N)CC1=O:

bond,radicals formed,enthalpy of homolysis (kJ/mol)
C-O,[CH3] (methyl radical) + NC1CC(=O)N(C([O])=O)C1,363
C-O,C[O] (methoxy radical) + NC1CC(=O)N([C]=O)C1,411
C-N,CO[C]=O + NC1C[N]C(=O)C1,425
C-N,COC(=O)N1C[CH]CC1=O + [NH2] (amino radical),357
C-H,[CH2]OC(=O)N1CC(N)CC1=O + [H] (hydrogen atom),417
C-H,COC(=O)N1[CH]C(N)CC1=O + [H] (hydrogen atom),400
C-H,COC(=O)N1C[C](N)CC1=O + [H] (hydrogen atom),383
N-H,COC(=O)N1CC([NH])CC1=O + [H] (hydrogen atom),424
C-H,COC(=O)N1CC(N)[CH]C1=O + [H] (hydrogen atom),401

COC(=O)N1CC(O)CC1=O:

bond,radicals formed,enthalpy of homolysis (kJ/mol)
C-O,[CH3] (methyl radical) + [O]C(=O)N1CC(O)CC1=O,365
C-O,C[O] (methoxy radical) + O=[C]N1CC(O)CC1=O,413
C-N,CO[C]=O + O=C1CC(O)C[N]1,425
C-O,COC(=O)N1C[CH]CC1=O + [OH] (hydroxyl radical),392
C-H,[CH2]OC(=O)N1CC(O)CC1=O + [H] (hydrogen atom),418
C-H,COC(=O)N1[CH]C(O)CC1=O + [H] (hydrogen atom),397
C-H,COC(=O)N1C[C](O)CC1=O + [H] (hydrogen atom),400
O-H,COC(=O)N1CC([O])CC1=O + [H] (hydrogen atom),446
C-H,COC(=O)N1CC(O)[CH]C1=O + [H] (hydrogen atom),407

COC(=O)N1CC(OC(C)=O)CC1=O:

bond,radicals formed,enthalpy of homolysis (kJ/mol)
C-O,[CH3] (methyl radical) + CC(=O)OC1CC(=O)N(C([O])=O)C1,365
C-O,C[O] (methoxy radical) + CC(=O)OC1CC(=O)N([C]=O)C1,413
C-N,CO[C]=O + CC(=O)OC1C[N]C(=O)C1,424
C-O,COC(=O)N1C[CH]CC1=O + CC([O])=O,369
C-O,COC(=O)N1CC([O])CC1=O + C[C]=O (acetyl radical),423
C-C,COC(=O)N1CC(O[C]=O)CC1=O + [CH3] (methyl radical),399
C-H,[CH2]OC(=O)N1CC(OC(C)=O)CC1=O + [H] (hydrogen atom),418
C-H,COC(=O)N1[CH]C(OC(C)=O)CC1=O + [H] (hydrogen atom),398
C-H,COC(=O)N1C[C](OC(C)=O)CC1=O + [H] (hydrogen atom),417
C-H,[CH2]C(=O)OC1CC(=O)N(C(=O)OC)C1 + [H] (hydrogen atom),413
C-H,COC(=O)N1CC(OC(C)=O)[CH]C1=O + [H] (hydrogen atom),405

COC(=O)N1CC(S(C)(=O)=O)CC1=O:

bond,radicals formed,enthalpy of homolysis (kJ/mol)
C-O,[CH3] (methyl radical) + CS(=O)(=O)C1CC(=O)N(C([O])=O)C1,369
C-O,C[O] (methoxy radical) + CS(=O)(=O)C1CC(=O)N([C]=O)C1,416
C-N,CO[C]=O + CS(=O)(=O)C1C[N]C(=O)C1,422
C-S,COC(=O)N1C[CH]CC1=O + C[S](=O)=O,287
C-S,COC(=O)N1CC([S](=O)=O)CC1=O + [CH3] (methyl radical),304
C-H,[CH2]OC(=O)N1CC(S(C)(=O)=O)CC1=O + [H] (hydrogen atom),419
C-H,COC(=O)N1[CH]C(S(C)(=O)=O)CC1=O + [H] (hydrogen atom),391
C-H,COC(=O)N1C[C](S(C)(=O)=O)CC1=O + [H] (hydrogen atom),411
C-H,[CH2]S(=O)(=O)C1CC(=O)N(C(=O)OC)C1 + [H] (hydrogen atom),438
C-H,COC(=O)N1CC(S(C)(=O)=O)[CH]C1=O + [H] (hydrogen atom),400

COC(=O)N1CC(c2ccccc2)CC1=O:

bond,radicals formed,enthalpy of homolysis (kJ/mol)
C-O,[CH3] (methyl radical) + [O]C(=O)N1CC(c2ccccc2)CC1=O,363
C-O,C[O] (methoxy radical) + O=[C]N1CC(c2ccccc2)CC1=O,411
C-N,CO[C]=O + O=C1CC(c2ccccc2)C[N]1,423
C-C,COC(=O)N1C[CH]CC1=O + [c]1ccccc1 (phenyl radical),421
C-H,[CH2]OC(=O)N1CC(c2ccccc2)CC1=O + [H] (hydrogen atom),419
C-H,COC(=O)N1[CH]C(c2ccccc2)CC1=O + [H] (hydrogen atom),399
C-H,COC(=O)N1C[C](c2ccccc2)CC1=O + [H] (hydrogen atom),355
C-H,COC(=O)N1CC(c2[c]cccc2)CC1=O + [H] (hydrogen atom),468
C-H,COC(=O)N1CC(c2c[c]ccc2)CC1=O + [H] (hydrogen atom),473
C-H,COC(=O)N1CC(c2cc[c]cc2)CC1=O + [H] (hydrogen atom),474
C-H,COC(=O)N1CC(c2ccccc2)[CH]C1=O + [H] (hydrogen atom),396

COC1CC(=O)N(C(=O)O)C1:

bond,radicals formed,enthalpy of homolysis (kJ/mol)
C-O,[CH3] (methyl radical) + [O]C1CC(=O)N(C(=O)O)C1,360
C-O,C[O] (methoxy radical) + O=C(O)N1C[CH]CC1=O,356
C-N,COC1C[N]C(=O)C1 + O=[C]O,448
C-O,COC1CC(=O)N([C]=O)C1 + [OH] (hydroxyl radical),478
C-H,[CH2]OC1CC(=O)N(C(=O)O)C1 + [H] (hydrogen atom),404
C-H,CO[C]1CC(=O)N(C(=O)O)C1 + [H] (hydrogen atom),401
C-H,COC1[CH]C(=O)N(C(=O)O)C1 + [H] (hydrogen atom),407
O-H,COC1CC(=O)N(C([O])=O)C1 + [H] (hydrogen atom),483
C-H,COC1[CH]N(C(=O)O)C(=O)C1 + [H] (hydrogen atom),401

COC1CC(=O)N(C(C)(C)C)C1:

bond,radicals formed,enthalpy of homolysis (kJ/mol)
C-O,[CH3] (methyl radical) + CC(C)(C)N1CC([O])CC1=O,352
C-O,C[O] (methoxy radical) + CC(C)(C)N1C[CH]CC1=O,356
C-N,COC1C[N]C(=O)C1 + C[C](C)C (tert-butyl radical),382
C-C,COC1CC(=O)N([C](C)C)C1 + [CH3] (methyl radical),351
C-H,[CH2]OC1CC(=O)N(C(C)(C)C)C1 + [H] (hydrogen atom),401
C-H,CO[C]1CC(=O)N(C(C)(C)C)C1 + [H] (hydrogen atom),398
C-H,COC1[CH]C(=O)N(C(C)(C)C)C1 + [H] (hydrogen atom),404
C-H,[CH2]C(C)(C)N1CC(OC)CC1=O + [H] (hydrogen atom),430
C-H,COC1[CH]N(C(C)(C)C)C(=O)C1 + [H] (hydrogen atom),382